# Geometry (computed, isolated molecules, Å, at the energy minimum)

## CCOc1nnnc2nc([C@@H](O)[C@@]34CCC[C@@H]3[C@@H](F)C4)ncc12, C15H18FN5O2

Rotational constants (GHz): 0.677, 0.139, 0.136

41
CCOc1nnnc2nc([C@@H](O)[C@@]34CCC[C@@H]3[C@@H](F)C4)ncc12
H -1.821 -1.573 2.010
C 0.223 0.779 4.869
H -0.248 1.765 4.856
H 1.614 0.140 1.868
H 0.529 2.833 2.400
H -0.898 1.356 -5.982
H -1.748 1.252 1.325
C -1.132 1.314 2.218
H -1.373 -1.060 -6.418
H 2.080 -0.094 4.208
O 0.040 -2.339 2.324
C 1.465 0.776 3.971
C -1.341 -0.199 -1.555
C -0.548 -1.030 0.408
C -0.690 -0.257 4.209
H -0.348 -1.262 4.457
N 2.117 -1.389 -1.844
C 0.875 -1.068 -1.350
H -1.680 1.844 2.995
C -0.357 -0.675 -6.483
C -0.093 -0.473 -2.146
H 2.086 1.665 4.088
C -0.503 -0.020 2.711
C -0.211 0.580 -5.658
H -0.143 -0.446 -7.526
N -1.575 -0.476 -0.293
C 0.299 -0.228 -3.487
C 0.269 1.874 1.953
O -0.593 0.346 -4.280
N 0.639 -1.354 -0.055
H -1.736 -0.163 4.507
N 1.489 -0.549 -3.925
H 0.808 0.958 -5.677
F 0.524 1.976 0.585
C -0.777 -1.279 1.879
H -2.142 0.241 -2.135
H 0.341 -1.438 -6.150
H 0.450 0.543 5.907
C 0.920 0.621 2.554
N 2.387 -1.130 -3.070
H 0.803 -2.362 1.731

## CCOc1nnnc2nc([C@@H](O)[C@@]34CCC[C@@H]3[C@H](F)C4)ncc12, C15H18FN5O2

Rotational constants (GHz): 0.682, 0.119, 0.111

41
CCOc1nnnc2nc([C@@H](O)[C@@]34CCC[C@@H]3[C@H](F)C4)ncc12
C 6.548 0.705 -1.097
F -4.646 -1.124 2.375
N 2.499 -2.374 0.415
C -2.543 1.360 0.083
H -5.211 1.032 -0.760
H -1.988 -0.370 -2.006
H -1.666 1.766 0.587
N 0.215 0.676 -1.122
C -1.714 -0.822 -1.048
C 3.709 0.005 -0.061
H -3.838 -2.486 1.147
C -4.060 -0.590 0.037
N 0.455 -1.576 -0.341
C -4.857 0.701 0.217
H 5.897 0.793 0.962
H -2.322 -0.116 2.255
H 1.877 1.884 -1.124
C -3.859 1.720 0.776
H 6.325 1.190 -2.044
C -2.393 -0.840 1.444
C -3.805 -1.412 1.311
H -3.764 1.593 1.855
C 1.486 0.902 -0.891
C 1.761 -1.338 -0.101
C -0.245 -0.573 -0.824
C -2.549 -0.167 0.052
H -1.204 -2.654 -0.747
H -4.160 2.750 0.593
H 7.601 0.866 -0.867
H -1.596 -1.574 1.542
H 5.856 2.355 0.115
O -1.980 -2.205 -1.107
C 5.705 1.285 0.012
H 6.379 -0.365 -1.189
N 4.382 -1.005 0.430
C 2.328 -0.098 -0.362
O 4.292 1.172 -0.289
H -2.540 1.746 -0.940
N 3.744 -2.191 0.664
H -5.726 0.563 0.858
H -4.391 -1.185 -0.810

## CCOc1nnnc2nc([C@@H](O)[C@@]34CCC[C@H]3[C@@H](F)C4)ncc12, C15H18FN5O2

Rotational constants (GHz): 0.579, 0.140, 0.128

41
CCOc1nnnc2nc([C@@H](O)[C@@]34CCC[C@H]3[C@@H](F)C4)ncc12
C 0.593 -3.080 -1.535
H -2.252 4.715 2.918
C -0.920 2.723 1.865
N 1.274 3.263 2.357
C 2.271 -2.010 -0.323
N -0.069 3.394 2.596
C 0.592 0.306 -1.043
C -4.151 3.691 3.141
C 1.637 -1.986 -1.710
C 0.882 1.791 0.644
C -1.297 1.073 -0.025
H 0.737 -1.304 1.103
N -0.768 0.304 -0.948
C 0.549 -3.303 -3.053
O 2.355 0.105 -2.625
O -2.224 2.831 2.068
H 2.770 0.549 -1.877
H -4.520 4.350 3.924
H 1.213 -3.943 -1.251
H -2.212 3.376 4.062
H -0.670 -3.617 0.176
H -2.375 1.094 0.061
H -4.515 2.685 3.337
F -0.343 -2.498 -3.744
C -2.647 3.723 3.126
C -0.188 -2.755 -0.281
H 2.738 -3.492 -2.937
H -0.936 -1.985 -0.446
N 1.427 1.016 -0.312
H 2.951 -2.857 -0.238
H -4.554 4.029 2.188
N 1.748 2.513 1.433
C -0.493 1.854 0.828
H 0.482 -0.609 -2.933
C 1.009 -2.231 0.600
C 1.991 -2.710 -3.057
C 1.205 -0.553 -2.124
H 2.816 -1.111 -0.042
H 2.245 -2.070 -3.897
H 0.402 -4.319 -3.413
H 1.244 -2.950 1.383

## CCOc1nnnc2nnc([N+](=O)[O-])nc12, C6H5N7O3

Rotational constants (GHz): 0.816, 0.382, 0.269

21
CCOc1nnnc2nnc([N+](=O)[O-])nc12
H 4.613 0.200 -0.331
O 1.297 0.078 -0.183
C -1.046 -0.061 -0.235
N -0.893 -0.082 -2.965
H 2.632 -0.753 -1.525
N -1.173 -0.063 1.106
O -3.388 0.826 3.316
C -2.154 -0.138 -1.066
C 2.562 0.129 -0.892
C -2.419 -0.111 1.473
C 3.640 0.180 0.156
N -3.546 -0.190 0.732
C 0.211 0.006 -0.916
H 3.593 -0.696 0.798
N -2.674 -0.078 2.925
H 3.541 1.071 0.771
N -2.054 -0.147 -2.434
H 2.556 1.008 -1.534
O -2.146 -0.950 3.589
N -3.413 -0.220 -0.561
N 0.261 -0.007 -2.223

## CCOc1nnncc1Br, C5H6BrN3O

Rotational constants (GHz): 1.050, 0.827, 0.465

16
CCOc1nnncc1Br
O -0.319 0.346 0.491
H 1.646 0.685 1.038
N 1.223 -1.429 -2.121
Br -2.736 0.757 -1.350
N 1.015 -0.854 -0.940
C 0.276 0.944 2.699
C -1.124 -0.132 -1.662
C 0.749 0.235 1.458
H -0.626 0.479 3.089
N 0.326 -1.386 -3.069
H 1.051 0.892 3.462
C -0.122 -0.217 -0.690
H 0.951 -0.820 1.633
H 0.066 1.990 2.489
H -1.539 -0.744 -3.676
C -0.839 -0.746 -2.853

## CCOc1nnncc1/C=C\n1cccc1, C11H12N4O

Rotational constants (GHz): 1.027, 0.303, 0.255

28
CCOc1nnncc1/C=C\n1cccc1
C 3.827 -1.549 2.119
H -1.554 -1.214 0.656
C 2.371 -0.071 1.240
O -2.108 0.857 -0.763
N 0.470 0.797 -3.149
N 1.297 -0.087 -2.648
H 1.738 -1.394 -1.130
H 4.478 0.461 1.366
H -2.421 2.739 -1.559
C 0.312 -1.447 1.503
H 1.853 0.772 0.822
C -0.964 0.541 -1.369
C -4.189 1.964 -0.573
H -3.203 1.422 -2.425
H -4.710 1.016 -0.461
C 2.577 -2.101 2.171
N -0.665 1.111 -2.527
H 2.235 -3.055 2.531
C 1.011 -0.671 -1.473
C -0.497 -1.034 0.517
H -4.867 2.678 -1.036
C 3.695 -0.256 1.534
C -0.121 -0.385 -0.738
N 1.684 -1.204 1.620
H 4.734 -2.013 2.465
C -2.964 1.804 -1.434
H -0.100 -2.014 2.326
H -3.920 2.333 0.415